**Electron affinities of radicals, computed (gas phase, 298.15 K, ±2 kJ/mol)**

radical: anion; electron affinity (kJ/mol)
C[CH]C(=O)OCN: C[CH-]C(=O)OCN; 145
C[CH]C(=O)OCNC(C)=O: C[CH-]C(=O)OCNC(C)=O; 188
CCC(=O)OC[N]C(C)=O: CCC(=O)OC[N-]C(C)=O; 292
[CH2]C(=O)NCOC(=O)CC: [CH2-]C(=O)NCOC(=O)CC; 178
C[CH]C(=O)OCO: C[CH-]C(=O)OCO; 181
C[CH]C(=O)OCOC: C[CH-]C(=O)OCOC; 169
C[CH]C(=O)OCOC(C)=O: C[CH-]C(=O)OCOC(C)=O; 185
[CH2]C(=O)OCOC(=O)CC: [CH2-]C(=O)OCOC(=O)CC; 203
C[CH]C(=O)OCS: C[CH-]C(=O)OCS; 176
CCC(=O)OC[S]: CCC(=O)OC[S-]; 236